# Calculated isomers (gas phase, 298.15 K)

## C8H11NO2 (±2 kJ/mol)

| isomer | enthalpy above the lowest of these (kJ/mol) |
| --- | --- |
| CCCC(=O)C(=O)CCC#N | 0.0 |
| COCC/N=C/c1ccco1 | 131.0 |
| C#CCN[C@H](C(=O)O)C1CC1 | 187.2 |
| C#C/C=C/N(C)CC(=O)OC | 191.0 |

## C5H11BO2 (±1.5 kJ/mol)

| isomer | enthalpy above the lowest of these (kJ/mol) |
| --- | --- |
| CC/C=C/CB(O)O | 0.0 |
| CB(C)CCC(=O)O | 170.7 |

## C20H27NO (±1.3 kJ/mol)

| isomer | enthalpy above the lowest of these (kJ/mol) |
| --- | --- |
| O=C(N[C@H]1CC[C@@H]2CCC[C@@H]2CC1)c1ccc2c(c1)CCC2 | 0.0 |
| O=C(NC1CC[C@H]2CCC[C@@H]2CC1)c1ccc2c(c1)CCC2 | 4.5 |
| O=C(N[C@@H]1CC[C@@H]2CCC[C@@H]2CC1)c1ccc2c(c1)CCC2 | 8.4 |

## C12H18N2S (±1 kJ/mol)

| isomer | enthalpy above the lowest of these (kJ/mol) |
| --- | --- |
| C[C@H](c1ccccn1)[C@@H]1CNCCCS1 | 0.0 |
| C[C@H](c1ccccn1)[C@H]1CNCCCS1 | 2.2 |

## C12H19N3O (±1.1 kJ/mol)

| isomer | enthalpy above the lowest of these (kJ/mol) |
| --- | --- |
| C#C[C@]12[C@H]3CCNC[C@@H]3C[C@@]1(O)NCN2C | 0.0 |
| C#C[C@]12[C@H]3CCNC[C@H]3C[C@@]1(O)NCN2C | 9.9 |
| C#C[C@]12[C@H]3CCNC[C@H]3C[C@]1(O)NCN2C | 69.2 |
| C#C[C@]12[C@H]3CCNC[C@@H]3C[C@]1(O)NCN2C | 97.0 |

## C11H18 (±0.9 kJ/mol)

| isomer | enthalpy above the lowest of these (kJ/mol) |
| --- | --- |
| C=C[C@H](C)C[C@H](C=C)C(=C)C | 0.0 |
| C=C[C@H](C)C[C@@H](C=C)C(=C)C | 1.1 |

## C6H14N2 (±1.5 kJ/mol)

| isomer | enthalpy above the lowest of these (kJ/mol) |
| --- | --- |
| NCC1CCNCC1 | 0.0 |
| CCN1CCNCC1 | 36.7 |
| CN1CCN(C)CC1 | 49.8 |
| CC[C@H]1CCN(N)C1 | 86.6 |

## C12H16N2O2 (±3 kJ/mol)

| isomer | enthalpy above the lowest of these (kJ/mol) |
| --- | --- |
| CN(C)[C@H]1COC(=O)[C@@H]1c1ccc(N)cc1 | 0.0 |
| CC(=O)OCN(C)/C=C/c1ccc(N)cc1 | 6.9 |
| COc1ccc(CN(C)/C=C/C(N)=O)cc1 | 39.0 |
| CN(C)C[C@H](O)[C@H](O)c1ccc(C#N)cc1 | 53.0 |
| COC(CCC#N)(OC)c1ccc(N)cc1 | 56.5 |
| CO[C@](O)(Cc1ccc(C#N)cc1)N(C)C | 57.8 |
| C=C[C@H](OC(=O)CN(C)C)c1ccncc1 | 102.2 |
| COCC[C@](N)(C#N)c1ccc(OC)cc1 | 106.4 |
| COc1ccc([C@](O)(C#N)CN(C)C)cc1 | 112.6 |
| CC(C)(C)C(=N)Cc1ccc([N+](=O)[O-])cc1 | 247.1 |
| CC(C)(C)[C@H]1N[C@@H]1c1ccc([N+](=O)[O-])cc1 | 310.8 |
| CC(C)(C)[N@]1C[C@H]1c1ccc([N+](=O)[O-])cc1 | 329.6 |